**Calculated effects of one substituent (gas phase, 298.15 K, ±0.6 kcal/mol)**

Bond dissociation enthalpy:

{"substituent": "tert-butyl", "molecule": "CC(C)(C)C(C(N)=O)c1ccccc1", "product": "CC(C)(C)C(C(N)=O)c1[c]cccc1 + [H]", "bond_dissociation_enthalpy_kcal_per_mol": 112.2}
{"substituent": "methylthio", "molecule": "CSC(C(N)=O)c1ccccc1", "product": "CSC(C(N)=O)c1[c]cccc1 + [H]", "bond_dissociation_enthalpy_kcal_per_mol": 112.2}
{"substituent": "mercapto", "molecule": "NC(=O)C(S)c1ccccc1", "product": "NC(=O)C(S)c1[c]cccc1 + [H]", "bond_dissociation_enthalpy_kcal_per_mol": 112.7}
{"substituent": "H", "molecule": "NC(=O)Cc1ccccc1", "product": "NC(=O)Cc1[c]cccc1 + [H]", "bond_dissociation_enthalpy_kcal_per_mol": 112.8}
{"substituent": "4-methoxyphenyl", "molecule": "COc1ccc(C(C(N)=O)c2ccccc2)cc1", "product": "COc1ccc(C(C(N)=O)c2[c]cccc2)cc1 + [H]", "bond_dissociation_enthalpy_kcal_per_mol": 112.9}
{"substituent": "2-furyl", "molecule": "NC(=O)C(c1ccccc1)c1ccco1", "product": "NC(=O)C(c1[c]cccc1)c1ccco1 + [H]", "bond_dissociation_enthalpy_kcal_per_mol": 113.1}
{"substituent": "trifluoromethoxy", "molecule": "NC(=O)C(OC(F)(F)F)c1ccccc1", "product": "NC(=O)C(OC(F)(F)F)c1[c]cccc1 + [H]", "bond_dissociation_enthalpy_kcal_per_mol": 113.4}

Deprotonation enthalpy:

{"substituent": "cyano", "molecule": "CC#CNC(=S)NC#N", "product": "CC#CNC(=S)[N-]C#N", "deprotonation_enthalpy_kcal_per_mol": 316.4}
{"substituent": "trifluoromethoxy", "molecule": "CC#CNC(=S)NOC(F)(F)F", "product": "CC#CNC(=S)[N-]OC(F)(F)F", "deprotonation_enthalpy_kcal_per_mol": 323.0}
{"substituent": "mercapto", "molecule": "CC#CNC(=S)NS", "product": "CC#CNC(=S)[N-]S", "deprotonation_enthalpy_kcal_per_mol": 330.5}
{"substituent": "carbamoyl", "molecule": "CC#CNC(=S)NC(N)=O", "product": "CC#CNC(=S)[N-]C(N)=O", "deprotonation_enthalpy_kcal_per_mol": 335.9}
{"substituent": "benzyl", "molecule": "CC#CNC(=S)NCc1ccccc1", "product": "CC#CNC(=S)[N-]Cc1ccccc1", "deprotonation_enthalpy_kcal_per_mol": 341.0}
{"substituent": "H", "molecule": "CC#CNC(N)=S", "product": "CC#CNC([NH-])=S", "deprotonation_enthalpy_kcal_per_mol": 344.3}
{"substituent": "methyl", "molecule": "CC#CNC(=S)NC", "product": "CC#CNC(=S)[N-]C", "deprotonation_enthalpy_kcal_per_mol": 345.1}

Proton affinity:

{"substituent": "chloro", "molecule": "CC(C)(C)c1cccc(C(=O)OCCl)c1", "product": "CC(C)(C)c1cccc(C(=[OH+])OCCl)c1", "proton_affinity_kcal_per_mol": 200.3}
{"substituent": "methylsulfonyl", "molecule": "CC(C)(C)c1cccc(C(=O)OCS(C)(=O)=O)c1", "product": "CC(C)(C)c1cccc(C(=[OH+])OCS(C)(=O)=O)c1", "proton_affinity_kcal_per_mol": 205.6}
{"substituent": "formyl", "molecule": "CC(C)(C)c1cccc(C(=O)OCC=O)c1", "product": "CC(C)(C)c1cccc(C(=[OH+])OCC=O)c1", "proton_affinity_kcal_per_mol": 205.9}
{"substituent": "methyl", "molecule": "CCOC(=O)c1cccc(C(C)(C)C)c1", "product": "CCOC(=[OH+])c1cccc(C(C)(C)C)c1", "proton_affinity_kcal_per_mol": 207.6}
{"substituent": "hydroxymethyl", "molecule": "CC(C)(C)c1cccc(C(=O)OCCO)c1", "product": "CC(C)(C)c1cccc(C(=[OH+])OCCO)c1", "proton_affinity_kcal_per_mol": 208.1}
{"substituent": "ethyl", "molecule": "CCCOC(=O)c1cccc(C(C)(C)C)c1", "product": "CCCOC(=[OH+])c1cccc(C(C)(C)C)c1", "proton_affinity_kcal_per_mol": 208.6}
{"substituent": "methoxycarbonyl", "molecule": "COC(=O)COC(=O)c1cccc(C(C)(C)C)c1", "product": "COC(=O)COC(=[OH+])c1cccc(C(C)(C)C)c1", "proton_affinity_kcal_per_mol": 211.8}
{"substituent": "amino", "molecule": "CC(C)(C)c1cccc(C(=O)OCN)c1", "product": "CC(C)(C)c1cccc(C(=[OH+])OCN)c1", "proton_affinity_kcal_per_mol": 211.9}